Reaction energies (calculated, isolated molecules, 298.15 K, machine-learned potential, ±0.8 kcal/mol)

reaction	reaction enthalpy (kcal/mol)	Gibbs energy of reaction (kcal/mol)
CC(=O)NC(CCCl)Cc1ccccc1 + nitric acid (O[N+](=O)[O-]) ⇌ CC(=O)NC(CCCl)Cc1ccccc1[N+](=O)[O-] + water (O)	-27.5	-25.8
CC(=O)NC(CCCl)Cc1ccccc1 + water (O) ⇌ CC(=O)NC(CCO)Cc1ccccc1 + hydrogen chloride (Cl)	3.1	4.3
CC(=O)NC(CCN(C)C)CC(=O)O ⇌ CC(=O)NC(C)CCN(C)C + carbon dioxide (O=C=O)	-6.1	-17.0
CC(=O)NC(CCN(C)C)CC(=O)O + methanol (CO) ⇌ COC(=O)CC(CCN(C)C)NC(C)=O + water (O)	-4.8	-3.4